Calculated enthalpies of isomers (gas phase, 298.15 K)

C15H15NO2 (±0.03 eV):

| isomer | ΔH relative to the lowest isomer listed (eV) |
| --- | --- |
| Nc1ccc(/C=C(\O)COc2ccccc2)cc1 | 0.000 |
| Nc1ccc(C/C(O)=C/Oc2ccccc2)cc1 | 0.022 |
| N#Cc1ccc(COC(=O)/C=C/C2CCC2)cc1 | 0.599 |
| N#Cc1ccc(C(=O)/C=C/[C@H](O)C2CCC2)cc1 | 0.996 |
| C=C(C)/C=C/C=C/C=C/c1ccc([N+](=O)[O-])cc1 | 3.426 |

C7H11NO2 (±0.009 eV):

| isomer | ΔH relative to the lowest isomer listed (eV) |
| --- | --- |
| C#CCC/C(COC)=N\O | 0.000 |
| C#CCC/C(COC)=N/O | 0.021 |

C7H15NS (±0.018 eV):

| isomer | ΔH relative to the lowest isomer listed (eV) |
| --- | --- |
| CS[C@H]1CC[C@H](C)NC1 | 0.000 |
| C/N=C(\S)CC(C)(C)C | 0.196 |
| CS[C@H]1CCCNCC1 | 0.438 |

C10H12O (±0.009 eV):

| isomer | ΔH relative to the lowest isomer listed (eV) |
| --- | --- |
| C#CC(=C)CO/C=C/CC=C | 0.000 |
| C#CC(=C)CO/C=C\CC=C | 0.003 |